Reaction thermochemistry (calculated, gas phase, 298.15 K, from a machine-learned potential, ±3 kJ/mol)

reaction: type; heat of reaction (kJ/mol); ΔG (kJ/mol)
- C=CC(Br)SC=CCc1ccccc1 + C=CC=C ⇌ BrC(SC=CCc1ccccc1)C1CC=CCC1: Diels-Alder reaction with 1,3-butadiene; -173; -105
- C=CC(Br)SC=CCc1ccccc1 + ClCl ⇌ C=CC(Cl)(Br)SC=CCc1ccccc1 + Cl: chlorination of a saturated carbon; -105; -99
- C=CC(Br)SC=CCc1ccccc1 + O ⇌ CC(O)C(Br)SC=CCc1ccccc1: addition of water to the C=C bond; -63; -13
- C=CC(Br)SC=CCc1ccccc1 + N ⇌ C=CC(N)SC=CCc1ccccc1 + Br: exchange of bromine for amino; 3; 5
- C=CC(C#CC)SC=COC(F)(F)F + [H][H] ⇌ C=CC(C=CC)SC=COC(F)(F)F: hydrogenation of the C#C bond to C=C; -165; -125
- C=CC(C#CC)SC=COC(F)(F)F + C ⇌ C=CC + CC#CCSC=COC(F)(F)F: exchange of groups with methane; 18; 8
- C=CC(C#CC)SC=COC(F)(F)F + BrBr ⇌ C=CC(C#CC)SC(Br)C(Br)OC(F)(F)F: addition of bromine to the C=C bond; -90; -37
- C=CC(C#CC)SC=COC(F)(F)F + [H][H] ⇌ CC#CC(CC)SC=COC(F)(F)F: hydrogenation of the C=C bond; -129; -93
- C=CC(C#CC)SC=C[Si](C)(C)C + BrBr ⇌ CC#CC(SC=C[Si](C)(C)C)C(Br)CBr: addition of bromine to the C=C bond; -118; -67
- C=CC(C#CC)SC=C[Si](C)(C)C + C ⇌ C#CC + C=CC(C)SC=C[Si](C)(C)C: exchange of groups with methane; 16; 13
- C=CC(C#CC)SC=C[Si](C)(C)C + BrBr ⇌ C=CC(C#CC)SC(Br)C(Br)[Si](C)(C)C: addition of bromine to the C=C bond; -106; -54
- C=CC(C#CC)SC=C[Si](C)(C)C + Cl ⇌ C=CC(C#CC)SC(Cl)C[Si](C)(C)C: addition of hydrogen chloride to the C=C bond; -57; -10
- C=CC(C=C)SC=C[Si](C)(C)C + Cl ⇌ C=CC(C=C)SCC(Cl)[Si](C)(C)C: addition of hydrogen chloride to the C=C bond; -49; -3
- C=CC(C=C)SC=C[Si](C)(C)C + Cl ⇌ C=CC(CCCl)SC=C[Si](C)(C)C: addition of hydrogen chloride to the C=C bond; -62; -14
- C=CC(C=C)SC=C[Si](C)(C)C + [H][H] ⇌ C=CC(C=C)SCC[Si](C)(C)C: hydrogenation of the C=C bond; -112; -75
- C=CC(C=C)SC=C[Si](C)(C)C + Br ⇌ C=CC(SC=C[Si](C)(C)C)C(C)Br: addition of hydrogen bromide to the C=C bond; -78; -31
- C=CC(C=O)SC=CC(C)(C)C + [H][H] ⇌ CCC(C=O)SC=CC(C)(C)C: hydrogenation of the C=C bond; -133; -96
- C=CC(C=O)SC=CC(C)(C)C + O ⇌ CC(C)(C)C=CSC(C=O)CCO: addition of water to the C=C bond; -45; 3
- C=CC(C=O)SC=CC(C)(C)C + C#N ⇌ C=CC(SC=CC(C)(C)C)C(O)C#N: addition of hydrogen cyanide to the carbonyl group; -57; -7
- C=CC(C=O)SC=CC(C)(C)C + CO ⇌ C=CC(SC=CC(C)(C)C)C(O)OC: addition of methanol to the carbonyl group; -58; -2
- C=CC(C=O)SC=CC(C)=O + C ⇌ C=CC + CC(=O)C=CSCC=O: exchange of groups with methane; 19; 8
- C=CC(C=O)SC=CC(C)=O + [H][H] ⇌ CCC(C=O)SC=CC(C)=O: hydrogenation of the C=C bond; -129; -93
- C=CC(C=O)SC=CC(C)=O + C=CC=C ⇌ C=CC(C=O)SC1CC=CCC1C(C)=O: Diels-Alder reaction with 1,3-butadiene; -146; -84
- C=CC(C=O)SC=CC(C)=O + ClCl ⇌ C=CC(Cl)(C=O)SC=CC(C)=O + Cl: chlorination of a saturated carbon; -103; -101
- C=CC(CC(=O)O)SC=CCF + O ⇌ CC(O)C(CC(=O)O)SC=CCF: addition of water to the C=C bond; -50; -4
- C=CC(CC(=O)O)SC=CCF + C ⇌ C=CC(C)SC=CCF + CC(=O)O: exchange of groups with methane; 7; -7
- C=CC(CC(=O)O)SC=CCF + C=CC=C ⇌ O=C(O)CC(SC=CCF)C1CC=CCC1: Diels-Alder reaction with 1,3-butadiene; -165; -103
- C=CC(CC(=O)O)SC=CCF + [H][H] ⇌ CCC(CC(=O)O)SC=CCF: hydrogenation of the C=C bond; -127; -94
- C=CC(CC(=O)O)SC=CO + BrBr ⇌ C=CC(CC(=O)O)SC(Br)C(O)Br: addition of bromine to the C=C bond; -83; -36
- C=CC(CC(=O)O)SC=CO + Br ⇌ CC(Br)C(CC(=O)O)SC=CO: addition of hydrogen bromide to the C=C bond; -64; -17
- C=CC(CC(=O)O)SC=CO + CO ⇌ C=CC(CC(=O)OC)SC=CO + O: esterification with methanol; -17; -12
- C=CC(CC(=O)O)SC=CO + OO ⇌ C=CC(CC(=O)O)S(=O)C=CO + O: oxidation of the sulfur atom with hydrogen peroxide; -212; -208